Enthalpies of isomers (computed, gas phase, 298.15 K)

C9H13NO (±2 kJ/mol):

| isomer | enthalpy above the lowest of these (kJ/mol) |
| --- | --- |
| C=CO[C@@H](C#CC)/C=C/CN | 305.0 |
| CCNc1cccc(CO)c1 | 0.0 |

C7H12 (±0.7 kJ/mol):

| isomer | enthalpy above the lowest of these (kJ/mol) |
| --- | --- |
| C=C[C@@H]1CC[C@H]1C | 0.0 |
| C=C[C@@H]1CC[C@@H]1C | 6.7 |

C7H13NO4S (±2 kJ/mol):

| isomer | enthalpy above the lowest of these (kJ/mol) |
| --- | --- |
| CC(=O)CC(=O)N(C)CS(C)(=O)=O | 99.6 |
| CS(=O)(=O)N1CCC(C(=O)O)CC1 | 42.4 |
| CC(=O)[C@@H]1CN(S(C)(=O)=O)CCO1 | 158.4 |
| NS(=O)(=O)[C@@H]1CCCC[C@H]1C(=O)O | 0.0 |
| CS(=O)(=O)[C@@H]1CCC[C@H](C(=O)O)N1 | 55.3 |

C3H11BO3Si (±1.5 kJ/mol):

| isomer | enthalpy above the lowest of these (kJ/mol) |
| --- | --- |
| COC[SiH2]CB(O)O | 0.0 |
| OCCC[SiH2]B(O)O | 21.2 |

C5H12N2 (±0.7 kJ/mol):

| isomer | enthalpy above the lowest of these (kJ/mol) |
| --- | --- |
| NC/C=C\CCN | 5.0 |
| NC/C=C/CCN | 0.0 |

C8H9NO3 (±0.9 kJ/mol):

| isomer | enthalpy above the lowest of these (kJ/mol) |
| --- | --- |
| CC#C/C=N\OC(=O)C[C@@H]1CO1 | 0.0 |
| CC#C/C=N/OC(=O)C[C@@H]1CO1 | 0.7 |

C6H11NO2S (±0.8 kJ/mol):

| isomer | enthalpy above the lowest of these (kJ/mol) |
| --- | --- |
| COC(=O)C/N=C\CSC | 15.8 |
| COC(=O)C/N=C/CSC | 0.0 |

C14H17N3S (±1.2 kJ/mol):

| isomer | enthalpy above the lowest of these (kJ/mol) |
| --- | --- |
| Nc1snc2c1[C@@H](CCc1ccccc1)[C@@H](N)C2 | 4.8 |
| Nc1snc2c1[C@@H](CCc1ccccc1)[C@H](N)C2 | 0.0 |